Computed electron affinities of radicals (isolated molecules, 298.15 K, machine-learned potential, ±0.5 kcal/mol)

radical: anion, electron affinity (kcal/mol)
C1=NC2=C([N]1)NCCC2: c1nc2c([n-]1)NCCC2, 40.8
c1nc2c([nH]1)[N]CCC2: c1nc2c([nH]1)[N-]CCC2, 24.6
[NH]C(=O)NC(N)=S: [NH-]C(=O)NC(N)=S, 86.3
NC(=O)[N]C(N)=S: NC(=O)[N-]C(N)=S, 66.8
[NH]C(=S)NC(N)=O: [NH-]C(=S)NC(N)=O, 78.9
[C]#CCC1C=CC(C(C)=O)C=C1: [C-]#CCC1C=CC(C(C)=O)C=C1, 75.1
C#CCC1C=C[C](C(C)=O)C=C1: C#CCC1C=C[C-](C(C)=O)C=C1, 42.6
C#CCC1C=CC(C([CH2])=O)C=C1: C#CCC1C=CC(C([CH2-])=O)C=C1, 50.1
C[N]c1[nH]cnc1N(C)C: C[N-]c1[nH]cnc1N(C)C, 19.5
CNC1=C(N(C)C)N=C[N]1: CNc1[n-]cnc1N(C)C, 36.7
[NH]Cc1cc(N)on1: [NH-]Cc1cc(N)on1, 25.1
[NH]c1cc(CN)no1: [NH-]c1cc(CN)no1, 49.7
COC(=O)[CH]NCO: COC(=O)[CH-]NCO, 35.9
COC(=O)C[N]CO: COC(=O)C[N-]CO, 37.2
COC(=O)CNC[O]: COC(=O)CNC[O-], 51.7
[CH2]C(=O)OC1CC(O)C(=O)O1: [CH2-]C(=O)OC1CC(O)C(=O)O1, 59.6
CC(=O)OC1C[C](O)C(=O)O1: CC(=O)OC1C[C-](O)C(=O)O1, 36.2
CC(=O)OC1CC([O])C(=O)O1: CC(=O)OC1CC([O-])C(=O)O1, 65.6
N#C[CH]C(C#N)CC(F)(F)F: N#C[CH-]C(C#N)CC(F)(F)F, 57.0
N#CC[C](C#N)CC(F)(F)F: N#CC[C-](C#N)CC(F)(F)F, 57.0
CC(C)[C](NC(=O)c1ccccc1)S(C)(=O)=O: CC(C)[C-](NC(=O)c1ccccc1)S(C)(=O)=O, 45.4
CC(C)C([N]C(=O)c1ccccc1)S(C)(=O)=O: CC(C)C([N-]C(=O)c1ccccc1)S(C)(=O)=O, 85.6
[CH2]S(=O)(=O)C(NC(=O)c1ccccc1)C(C)C: [CH2-]S(=O)(=O)C(NC(=O)c1ccccc1)C(C)C, 60.8
[C]#Cc1cc(C#C)[nH]n1: [C-]#Cc1cc(C#C)[nH]n1, 74.3
[C]#Cc1cc(C#C)n[nH]1: [C-]#Cc1cc(C#C)n[nH]1, 82.5
C#CC1=CC(C#C)=N[N]1: C#Cc1cc(C#C)[n-]n1, 77.3